# Electron affinities of radicals, computed (isolated molecules, 298.15 K, machine-learned potential, ±0.019 eV)

radical: anion, electron affinity (eV)
- O=C(F)[CH]CO: O=C(F)[CH-]CO, 2.448
- [O]CCC(=O)F: O=C(F)CC[O-], 2.343
- [S]N1CCC(Br)C1: [S-]N1CCC(Br)C1, 1.535
- N#C[CH]C#CCN: N#C[CH-]C#CCN, 2.043
- N#CCC#CC[NH]: N#CCC#CC[NH-], 1.275
- C=C(C)[C](N)C(=O)O: C=C(C)[C-](N)C(=O)O, 1.391
- C[N]C(=O)CN=[N+]=[N-]: C[N-]C(=O)CN=[N+]=[N-], 3.121
- CNC(=O)[CH]N=[N+]=[N-]: CNC(=O)[CH-]N=[N+]=[N-], 1.609